Reaction enthalpies from bond strengths (calculated, gas phase, 298.15 K, bond dissociation enthalpies in kJ/mol, ±2 kJ/mol):

NC(=S)CC=O + [H][H] (hydrogen) -> O=CCC=S + N (ammonia): ΔH 23.1 kJ/mol
  broken: C-N in NC(=S)CC=O 417.6, H-H in [H][H] (hydrogen) 435.4
  formed: C-H in O=CCC=S 381.3, N-H in N (ammonia) 448.6

NCC(O)C[N+](=O)[O-] + S (hydrogen sulfide) -> NCS + O=[N+]([O-])CCO: ΔH 33.1 kJ/mol
  broken: C-C in NCC(O)C[N+](=O)[O-] 336.8, S-H in S (hydrogen sulfide) 380.5
  formed: C-S in NCS 288.9, C-H in O=[N+]([O-])CCO 395.3

CCNC(=O)OCCN + BrBr (bromine) -> NCBr + CCNC(=O)OCBr: ΔH -28.0 kJ/mol
  broken: C-C in CCNC(=O)OCCN 344.6, Br-Br in BrBr (bromine) 192.5
  formed: C-Br in NCBr 285.1, C-Br in CCNC(=O)OCBr 280.0